Conformers (calculated, gas phase, atoms numbered as in the SMILES, hydrogens last, machine-learned potential, ±0.1 kcal/mol)

**COC(=O)N1[C@@H]2[C@@H]([C@H]3SCC[C@H]31)[C@@H](B(O)O)CN[C@@H]2S(C)(=O)=O**

{"conformer": "1", "shape": "C1-O2-C3-O4 -3°; O2-C3-N5-C6 169°; C7-C13-B14-O15 94°; C13-B14-O15-H36 -5°; C13-B14-O16-H37 179°; N5 on C6 equatorial; C8 on C7 equatorial; B14 on C13 axial; S20 on C19 axial; hydrogen bond O15-H···N18 2.05 Å", "energy_above_the_lowest_kcal_per_mol": 0.00}
{"conformer": "2", "shape": "C1-O2-C3-O4 -3°; O2-C3-N5-C6 174°; C7-C13-B14-O15 103°; C13-B14-O15-H36 179°; C13-B14-O16-H37 -2°; N5 on C6 equatorial; C8 on C7 equatorial; B14 on C13 axial; S20 on C19 axial", "energy_above_the_lowest_kcal_per_mol": 1.04}
{"conformer": "3", "shape": "C1-O2-C3-O4 1°; O2-C3-N5-C6 168°; C7-C13-B14-O15 -81°; C13-B14-O15-H36 -2°; C13-B14-O16-H37 179°; N5 on C6 equatorial; C8 on C7 equatorial; B14 on C13 axial; S20 on C19 axial", "energy_above_the_lowest_kcal_per_mol": 3.65}

**C=C(C)[C@@H](O)[C@H](O)Cc1ccc(C#N)cc1**

{"conformer": "1", "shape": "C1-C2-C4-O5 116°; C2-C4-O5-H23 -66°; C2-C4-C6-O7 -177°; C4-C6-O7-H25 45°; C4-C6-C8-C9 55°; hydrogen bond O7-H···O5 2.15 Å", "energy_above_the_lowest_kcal_per_mol": 0.00}
{"conformer": "2", "shape": "C1-C2-C4-O5 -16°; C2-C4-O5-H23 82°; C2-C4-C6-O7 -67°; C4-C6-O7-H25 57°; C4-C6-C8-C9 -62°; hydrogen bond O5-H···O7 2.26 Å", "energy_above_the_lowest_kcal_per_mol": 0.43}
{"conformer": "3", "shape": "C1-C2-C4-O5 125°; C2-C4-O5-H23 169°; C2-C4-C6-O7 -177°; C4-C6-O7-H25 170°; C4-C6-C8-C9 179°; hydrogen bond O5-H···O7 2.16 Å", "energy_above_the_lowest_kcal_per_mol": 0.83}
{"conformer": "4", "shape": "C1-C2-C4-O5 117°; C2-C4-O5-H23 -59°; C2-C4-C6-O7 -178°; C4-C6-O7-H25 45°; C4-C6-C8-C9 -86°; hydrogen bond O7-H···O5 2.14 Å", "energy_above_the_lowest_kcal_per_mol": 0.96}
{"conformer": "5", "shape": "C1-C2-C4-O5 120°; C2-C4-O5-H23 -48°; C2-C4-C6-O7 -72°; C4-C6-O7-H25 -44°; C4-C6-C8-C9 -65°; hydrogen bond O7-H···O5 2.14 Å", "energy_above_the_lowest_kcal_per_mol": 1.67}

**NC(=O)c1cc(N)ccc1Cl**

{"conformer": "1", "shape": "H12-N1-C2-O3 7°; N1-C2-C4-C5 -152°; C5-C6-N7-H15 -24°", "energy_above_the_lowest_kcal_per_mol": 0.00}
{"conformer": "2", "shape": "H12-N1-C2-O3 -163°; N1-C2-C4-C5 52°; C5-C6-N7-H15 157°", "energy_above_the_lowest_kcal_per_mol": 2.28}

**O=C[C@@H](/C=C/C(F)F)c1ccccc1**

{"conformer": "1", "shape": "O1-C2-C3-C4 1°; C2-C3-C4-C5 139°; C4-C5-C6-F7 -120°; C2-C3-C9-C10 126°", "energy_above_the_lowest_kcal_per_mol": 0.00}
{"conformer": "2", "shape": "O1-C2-C3-C4 -9°; C2-C3-C4-C5 -126°; C4-C5-C6-F7 -123°; C2-C3-C9-C10 131°", "energy_above_the_lowest_kcal_per_mol": 0.54}
{"conformer": "3", "shape": "O1-C2-C3-C4 -4°; C2-C3-C4-C5 132°; C4-C5-C6-F7 -128°; C2-C3-C9-C10 -50°", "energy_above_the_lowest_kcal_per_mol": 0.78}
{"conformer": "4", "shape": "O1-C2-C3-C4 -5°; C2-C3-C4-C5 -121°; C4-C5-C6-F7 128°; C2-C3-C9-C10 128°", "energy_above_the_lowest_kcal_per_mol": 1.34}
{"conformer": "5", "shape": "O1-C2-C3-C4 81°; C2-C3-C4-C5 130°; C4-C5-C6-F7 7°; C2-C3-C9-C10 122°", "energy_above_the_lowest_kcal_per_mol": 1.90}